## Conformers of C=C[C@H](CC#N)OC(=O)CC1CC1, calculated (gas phase, atoms numbered as in the SMILES, hydrogens last, ±0.004 eV)

{"conformer": "1", "shape": "C1-C2-C3-C4 -115°; C2-C3-C4-C5 -62°; C2-C3-O7-C8 -164°; C3-O7-C8-O9 6°; O7-C8-C10-C11 68°", "relative_energy_ev": 0.000}
{"conformer": "2", "shape": "C1-C2-C3-C4 117°; C2-C3-C4-C5 -67°; C2-C3-O7-C8 -164°; C3-O7-C8-O9 6°; O7-C8-C10-C11 67°", "relative_energy_ev": 0.013}
{"conformer": "3", "shape": "C1-C2-C3-C4 -116°; C2-C3-C4-C5 -59°; C2-C3-O7-C8 -160°; C3-O7-C8-O9 -1°; O7-C8-C10-C11 169°", "relative_energy_ev": 0.023}
{"conformer": "4", "shape": "C1-C2-C3-C4 -115°; C2-C3-C4-C5 -58°; C2-C3-O7-C8 -159°; C3-O7-C8-O9 1°; O7-C8-C10-C11 -151°", "relative_energy_ev": 0.032}
{"conformer": "5", "shape": "C1-C2-C3-C4 -116°; C2-C3-C4-C5 -58°; C2-C3-O7-C8 -158°; C3-O7-C8-O9 -2°; O7-C8-C10-C11 -92°", "relative_energy_ev": 0.033}